A distorted molecule: calculated positions (Å), displacements from the relaxed shape (Å), forces (eV/Å, ±0.009) and work on the way back, half of force times distance (eV); atoms in the order of the SMILES, hydrogens last

ClCN1C=CC=CC1

atom x y z dx dy dz Fx Fy Fz work
Cl1 1.355 -2.705 0.269 0.035 0.123 0.018 -2.019 -4.388 1.469 0.292
C2 1.585 -1.204 -0.313 -0.182 -0.110 -0.110 8.293 3.837 7.123 1.357
N3 0.827 -0.065 0.027 0.140 0.140 0.193 -1.077 -2.691 -11.334 1.357
C4 0.022 -0.404 -1.174 0.237 -0.174 0.050 -9.446 8.625 1.933 1.821
C5 -1.274 0.567 -1.181 0.064 0.057 0.017 2.848 -1.650 0.160 -0.045
C6 -1.642 1.646 -0.037 -0.065 0.277 0.014 21.664 -18.258 1.775 3.220
C7 -0.845 1.123 1.041 0.004 -0.087 -0.022 -6.520 8.612 1.658 0.406
C8 0.083 0.108 1.144 -0.046 0.034 -0.010 5.189 -1.302 2.833 0.156
H9 2.194 -1.320 -1.154 0.015 -0.150 0.048 -0.263 1.080 -2.056 0.132
H10 2.524 -0.791 0.477 -0.003 0.024 -0.043 -0.694 -1.623 -1.643 -0.017
H11 0.013 -0.841 -2.138 -0.064 -0.017 -0.059 1.454 -0.999 -0.368 0.027
H12 -1.912 0.405 -2.054 0.087 -0.110 -0.004 0.010 0.281 0.303 0.016
H13 -2.330 2.083 -0.134 -0.011 -0.069 -0.016 -16.876 11.744 -1.642 0.299
H14 -1.036 1.777 2.080 -0.051 -0.068 0.153 0.581 -2.019 -2.444 0.133
H15 1.096 0.497 1.644 0.139 0.179 -0.177 -2.539 -0.673 1.415 0.362
H16 -0.263 -0.829 1.532 0.097 -0.002 -0.022 -0.608 -0.575 0.820 0.038

Sum of the work: 9.555 eV. Energy above the relaxed shape: 10.090 eV